**Geometry (calculated, gas phase, Å, at the energy minimum)**

C#CCCN(C)C(=O)Cc1ccc(C)cc1, C14H17NO

33
C#CCCN(C)C(=O)Cc1ccc(C)cc1 C14H17NO
C -1.3534 0.9393 -1.5921
C 1.9765 -0.2557 -1.3947
C -2.6863 1.2095 1.5328
C -2.6649 -1.3982 0.9737
H 2.4385 -4.2042 -0.6934
H 1.1314 2.2162 -1.6118
C 2.0873 -2.2110 0.0318
H -1.8593 1.4567 2.1977
H 2.6705 -2.1811 -2.0311
C 1.1327 1.9748 -0.5486
C 1.2739 -0.0936 0.8873
C -2.5658 2.0728 0.2746
C 2.2821 -1.5998 -1.2047
H 2.1274 0.1943 -2.3683
N -1.3293 1.8437 -0.4556
H 1.7287 -4.1353 0.9213
H 3.4293 -3.7538 0.6895
H 1.8738 2.6076 -0.0639
O -0.2240 3.0209 1.1171
H 0.8741 0.4872 1.7095
C 1.5760 -1.4359 1.0731
H -3.3932 1.8667 -0.4020
H -2.2920 1.0791 -2.1246
H -2.6500 -2.4344 0.7439
H -3.6104 1.4694 2.0518
H -2.6012 3.1186 0.5726
C 2.4372 -3.6565 0.2471
H -0.5424 1.1666 -2.2768
C -2.6790 -0.2224 1.2401
H -1.2749 -0.1035 -1.2855
C -0.1905 2.3371 0.1004
C 1.4712 0.5152 -0.3522
H 1.4060 -1.8903 2.0410

Rotational constants (GHz): 0.812, 0.377, 0.311

C#CCCN(C)C(=O)Cc1ccc([N+](=O)[O-])cc1, C13H14N2O3

32
C#CCCN(C)C(=O)Cc1ccc([N+](=O)[O-])cc1 C13H14N2O3
H -4.3515 -0.1262 0.2785
H -1.2462 2.3955 -1.9109
C 2.5713 -1.8213 -0.2121
C 2.5269 0.5512 -0.0097
O 4.2329 -2.9056 -1.3850
C -0.8253 1.6244 1.2248
H 1.0509 2.5905 0.7246
C -2.0706 -1.8556 -1.1774
C 1.4144 -1.9406 0.5418
C 3.1454 -0.5924 -0.4956
C 1.3596 0.4694 0.7497
H 2.9554 1.5204 -0.2288
H -0.7499 0.6995 -1.7573
C -2.8700 1.4000 -0.0122
H -3.3387 2.0805 0.6966
C 0.6912 1.7186 1.2713
H 0.2823 1.9912 -1.1373
H -0.0930 -0.8618 1.6070
H -3.2175 1.6388 -1.0157
N 3.2038 -3.0364 -0.7382
O 2.6616 -4.1059 -0.5009
H -1.5888 -2.5877 -1.7776
H 4.0458 -0.5455 -1.0871
C -0.7454 1.6730 -1.2669
C 0.8144 -0.7860 1.0229
C -3.2675 -0.0312 0.3568
H 0.9998 -2.9169 0.7363
O -1.4727 1.5231 2.2600
H 0.9357 1.8629 2.3222
C -2.6250 -1.0365 -0.4878
N -1.4308 1.6151 0.0106
H -2.9984 -0.2045 1.3979

Rotational constants (GHz): 0.754, 0.253, 0.218

C#CCCN(C)C(C)=O, C7H11NO

20
C#CCCN(C)C(C)=O C7H11NO
C 1.6625 1.8578 0.8831
C -0.2094 -1.4015 0.4789
H 2.0545 0.4131 -1.2059
H 0.0697 -1.7910 1.4553
H -2.2649 -1.9354 0.8076
C -2.1901 -0.5816 -0.7862
H 1.0612 -0.9444 -1.7194
H 2.6803 1.5869 0.6039
C 1.0502 -0.0015 -1.1790
O 0.3826 0.4396 2.3192
H -0.0175 -2.1616 -0.2765
H 1.2286 2.4199 0.0570
H 0.3682 0.6750 -1.6955
C 0.8421 0.6314 1.2014
H -2.9176 0.1220 -2.8150
H -1.8577 -0.2888 1.2690
H 1.6873 2.4775 1.7722
C -2.5699 -0.2068 -1.8675
C -1.6991 -1.0518 0.5076
N 0.6391 -0.2586 0.1898

Rotational constants (GHz): 2.564, 1.116, 0.963

C#CCN(C)C(=O)CBr, C6H8BrNO

17
C#CCN(C)C(=O)CBr C6H8BrNO
C -0.0910 -1.3974 -0.1413
C 2.1291 0.3374 0.8513
H 1.4044 1.5636 -0.6978
C 1.4419 0.5106 -0.4324
H 0.6244 -1.9422 -0.7561
H -2.4637 -0.3314 0.5371
N 0.0749 0.0216 -0.3877
C -2.3469 0.4266 -0.2300
H 3.1697 0.0399 2.8423
Br -2.9739 -0.3584 -1.8947
C -0.9286 0.9397 -0.3712
C 2.6792 0.1696 1.9097
H 1.9850 -0.0294 -1.2096
H 0.0989 -1.6441 0.9046
O -0.7346 2.1402 -0.4629
H -1.0843 -1.7247 -0.4258
H -2.9846 1.2784 -0.0353

Rotational constants (GHz): 2.972, 0.501, 0.462

C#CCN(C)C(=O)CC, C7H11NO

20
C#CCN(C)C(=O)CC C7H11NO
H -1.3366 -4.3465 0.6016
H -1.9206 -0.3941 0.9387
H 2.6807 2.2365 0.0246
N -0.5401 -0.1197 -0.6402
H 0.2985 1.1588 1.6236
C -1.1367 -3.4851 0.0142
H -2.5953 0.1407 -0.6037
C 0.7089 0.3331 -0.3004
C -1.7477 0.2474 0.0715
H -1.4159 -1.1851 -2.1962
C 0.7745 1.4775 0.6938
H 0.3261 -1.4217 -1.9786
H -1.7036 1.2812 0.3947
C -0.6224 -1.3157 -1.4593
H 2.2267 2.7380 1.6596
O 1.7185 -0.1447 -0.7900
H 2.7941 1.0919 1.3461
C -0.8944 -2.5183 -0.6630
H 0.1796 2.3112 0.3153
C 2.2057 1.9145 0.9478

Rotational constants (GHz): 3.076, 0.940, 0.848

C#CCN(C)C(=O)CCN, C7H12N2O

22
C#CCN(C)C(=O)CCN C7H12N2O
H 1.8751 0.0489 -3.8943
H 0.9675 1.6592 -0.8943
H 0.3342 1.2316 2.6267
N 0.1656 -0.0825 1.0319
H 0.1859 2.0111 1.0560
H -0.7787 1.4669 -1.0316
H -1.2382 1.2820 1.8222
C -1.2681 -1.5032 2.3747
H 0.2093 1.5306 -3.2442
C -2.3895 -1.6758 2.7805
C 0.3532 0.6215 -2.6604
H 0.7618 -1.1171 2.7337
C 0.0922 -1.2559 1.8837
C -0.1632 1.1813 1.6590
H -3.3764 -1.8457 3.1331
H 1.7846 -0.7957 -2.5075
N 1.7080 0.1337 -2.9012
O 0.3504 -1.3892 -0.8041
H -0.4243 -0.0910 -2.9519
H 0.4367 -2.1050 1.2999
C 0.2346 -0.2723 -0.3190
C 0.1791 0.9666 -1.1930

Rotational constants (GHz): 2.933, 0.674, 0.622